Bond dissociation enthalpy by substituent (calculated, isolated molecules, 298.15 K, ±0.5 kcal/mol):

substituent  molecule             product                    bond dissociation enthalpy (kcal/mol)
amino        N#CCC(N)C(=O)O       N#CCC(N)[C]=O + [OH]       109.3
acetyl       CC(=O)C(CC#N)C(=O)O  CC(=O)C([C]=O)CC#N + [OH]  109.5
carboxy      N#CCC(C(=O)O)C(=O)O  N#CCC([C]=O)C(=O)O + [OH]  109.8
ethynyl      C#CC(CC#N)C(=O)O     C#CC([C]=O)CC#N + [OH]     109.9
H            N#CCCC(=O)O          N#CCC[C]=O + [OH]          110.1

substituent    molecule    product               bond dissociation enthalpy (kcal/mol)
chloro         ClCNCBr     [NH]CCl + [CH2]Br     86.7
cyano          N#CCNCBr    N#CC[NH] + [CH2]Br    88.3
dimethylamino  CN(C)CNCBr  CN(C)C[NH] + [CH2]Br  88.3
aminomethyl    NCCNCBr     [NH]CCN + [CH2]Br     88.9
vinyl          C=CCNCBr    C=CC[NH] + [CH2]Br    88.9

substituent         molecule           product                     bond dissociation enthalpy (kcal/mol)
dimethylphosphoryl  CC(CCN)P(C)(C)=O   CC(C[CH]N)P(C)(C)=O + [H]   90.4
isopropyl           CC(C)C(C)CCN       CC(C)C(C)C[CH]N + [H]       91.3
methyl              CC(C)CCN           CC(C)C[CH]N + [H]           91.4
methylsulfonyl      CC(CCN)S(C)(=O)=O  CC(C[CH]N)S(C)(=O)=O + [H]  91.7
methylthio          CSC(C)CCN          CSC(C)C[CH]N + [H]          92.4